**Calculated conformers (gas phase, atoms numbered as in the SMILES, hydrogens last, ±0.1 kcal/mol)**

**CC(C)/C=C/[C@H](O)S**

conformer: shape | ΔE (kcal/mol)
- 1: C1-C2-C4-C5 3°; C4-C5-C6-O7 6°; C5-C6-O7-H19 -167°; C5-C6-S8-H20 53° | 0.00
- 2: C1-C2-C4-C5 -121°; C4-C5-C6-O7 0°; C5-C6-O7-H19 -71°; C5-C6-S8-H20 -170° | 0.18
- 3: C1-C2-C4-C5 -121°; C4-C5-C6-O7 -127°; C5-C6-O7-H19 -166°; C5-C6-S8-H20 54° | 0.54
- 4: C1-C2-C4-C5 -120°; C4-C5-C6-O7 -121°; C5-C6-O7-H19 -69°; C5-C6-S8-H20 179° | 0.71
- 5: C1-C2-C4-C5 -3°; C4-C5-C6-O7 -127°; C5-C6-O7-H19 -166°; C5-C6-S8-H20 56° | 0.74

**CC(C)/C=C\[C@H](O)S**

- 1: C1-C2-C4-C5 130°; C4-C5-C6-O7 -150°; C5-C6-O7-H19 -170°; C5-C6-S8-H20 51° | 0.00
- 2: C1-C2-C4-C5 132°; C4-C5-C6-O7 -126°; C5-C6-O7-H19 47°; C5-C6-S8-H20 52° | 2.14
- 3: C1-C2-C4-C5 137°; C4-C5-C6-O7 14°; C5-C6-O7-H19 -86°; C5-C6-S8-H20 -166° | 2.62
- 4: C1-C2-C4-C5 -108°; C4-C5-C6-O7 -151°; C5-C6-O7-H19 -66°; C5-C6-S8-H20 178° | 2.96
- 5: C1-C2-C4-C5 -58°; C4-C5-C6-O7 -133°; C5-C6-O7-H19 -167°; C5-C6-S8-H20 51° | 3.22

**CC(C)/C=C\[C@H](O)[N+](=O)[O-]**

- 1: C1-C2-C4-C5 127°; C4-C5-C6-O7 -147°; C5-C6-O7-H21 -69°; C5-C6-N8-O9 -87° | 0.00
- 2: C1-C2-C4-C5 104°; C4-C5-C6-O7 -27°; C5-C6-O7-H21 -64°; C5-C6-N8-O9 97° | 2.05
- 3: C1-C2-C4-C5 137°; C4-C5-C6-O7 10°; C5-C6-O7-H21 -96°; C5-C6-N8-O9 -71°; hydrogen bond O7-H···O10 1.98 Å | 2.92
- 4: C1-C2-C4-C5 -109°; C4-C5-C6-O7 -145°; C5-C6-O7-H21 -70°; C5-C6-N8-O9 -86° | 3.03
- 5: C1-C2-C4-C5 63°; C4-C5-C6-O7 -122°; C5-C6-O7-H21 -62°; C5-C6-N8-O9 -93° | 3.61

**CC(C)/C=C/[C@H](O)[SiH3]**

- 1: C1-C2-C4-C5 117°; C4-C5-C6-O7 14°; C5-C6-O7-H19 52° | 0.00
- 2: C1-C2-C4-C5 118°; C4-C5-C6-O7 -125°; C5-C6-O7-H19 51° | 0.19
- 3: C1-C2-C4-C5 -122°; C4-C5-C6-O7 15°; C5-C6-O7-H19 51° | 0.26
- 4: C1-C2-C4-C5 115°; C4-C5-C6-O7 2°; C5-C6-O7-H19 -61° | 1.11
- 5: C1-C2-C4-C5 -3°; C4-C5-C6-O7 5°; C5-C6-O7-H19 -62° | 1.36

**CC(C)/C=C\[C@H](O)[SiH3]**

- 1: C1-C2-C4-C5 -110°; C4-C5-C6-O7 -142°; C5-C6-O7-H19 55° | 0.00
- 2: C1-C2-C4-C5 -112°; C4-C5-C6-O7 39°; C5-C6-O7-H19 47° | 0.85
- 3: C1-C2-C4-C5 -119°; C4-C5-C6-O7 -153°; C5-C6-O7-H19 -178° | 1.07
- 4: C1-C2-C4-C5 -105°; C4-C5-C6-O7 39°; C5-C6-O7-H19 178° | 2.19

**CC(C)/C=C/[C@H](O)c1ccc(C(F)(F)F)cc1**

- 1: C1-C2-C4-C5 -119°; C4-C5-C6-O7 -118°; C5-C6-O7-H28 49°; C5-C6-C8-C9 -66°; C10-C11-C12-F13 -85° | 0.00
- 2: C1-C2-C4-C5 120°; C4-C5-C6-O7 -120°; C5-C6-O7-H28 51°; C5-C6-C8-C9 119°; C10-C11-C12-F13 -162° | 0.22
- 3: C1-C2-C4-C5 -119°; C4-C5-C6-O7 133°; C5-C6-O7-H28 175°; C5-C6-C8-C9 80°; C10-C11-C12-F13 146° | 0.90
- 4: C1-C2-C4-C5 -119°; C4-C5-C6-O7 9°; C5-C6-O7-H28 54°; C5-C6-C8-C9 -94°; C10-C11-C12-F13 28° | 1.34